# Isomers (calculated, gas phase, 298.15 K, ±1 kJ/mol)

## C10H16O2

isomer: ΔH relative to the lowest isomer listed (kJ/mol)
COC/C=C/C=C\C=C/CCO: 6.4
COC/C=C/C=C\C=C\CCO: 1.6
COC/C=C/C=C/C=C/CCO: 1.1
COC/C=C/C=C/C=C\CCO: 0.0

## C12H16F2N2OS

FC(F)[C@@]1(C[C@H]2CCOCS2)CCc2[nH]ncc21: 8.6
FC(F)[C@@]1(C[C@@H]2CCOCS2)CCc2[nH]ncc21: 0.0

## C12H14S

SC/C=C\c1cccc(C2CC2)c1: 6.0
SC/C=C/c1cccc(C2CC2)c1: 0.0

## C11H11ClN2OS

O=C(c1cncc2c1SCN2)[C@@H]1CC[C@H]1Cl: 7.9
O=C(c1cncc2c1SCN2)[C@@H]1CC[C@@H]1Cl: 0.0

## C9H10ClNO

Nc1ccc(/C=C\[C@@H](O)Cl)cc1: 5.8
Nc1ccc(/C=C/[C@@H](O)Cl)cc1: 0.0

## C12H10N2O4

CC(=O)OCC(=O)O/N=C\c1ccc(C#N)cc1: 8.6
CC(=O)OCC(=O)O/N=C/c1ccc(C#N)cc1: 0.0

## C6H10OS

C=CCS/C=C/CO: 1.6
C=CCS/C=C\CO: 0.0

## C13H27N7O2

CO[C@@H]1CCC[C@@H](NN)[C@]1(CN)NCCN(C)c1nnco1: 11.1
CO[C@@H]1CCC[C@H](NN)[C@@]1(CN)NCCN(C)c1nnco1: 9.2
CO[C@@H]1CCC[C@@H](NN)[C@@]1(CN)NCCN(C)c1nnco1: 8.6
CO[C@@H]1CCC[C@H](NN)[C@]1(CN)NCCN(C)c1nnco1: 0.0